**Electron affinities of radicals (calculated, isolated molecules, 298.15 K, ±0.4 kcal/mol)**

| radical | anion | electron affinity (kcal/mol) |
| --- | --- | --- |
| [NH]Cc1ccncc1 | [NH-]Cc1ccncc1 | 29.3 |
| [C]#CCN(C)N=O | [C-]#CCN(C)N=O | 81.9 |